## Reaction thermochemistry, calculated (isolated molecules, 298.15 K, machine-learned potential, ±0.6 kcal/mol)

reaction	type	heat of reaction (kcal/mol)
C#CCC=[N+](C)[O-] + [H][H] ⇌ C=CCC=[N+](C)[O-]	hydrogenation of the C#C bond to C=C	-40.5
C#CCC=[N+](C)[O-] + C ⇌ C#CC + CC=[N+](C)[O-]	exchange of groups with methane	0.7
C#CCS + C ⇌ C#C + CCS	exchange of groups with methane	4.5
C#CCS + C ⇌ C#CC + CS	exchange of groups with methane	0.3
CCC1CC(O)CO1 + ClCl ⇌ CCC1(Cl)CC(O)CO1 + Cl	chlorination of a saturated carbon	-36.8
CCC1CC(O)CO1 + C ⇌ CC + CC1CC(O)CO1	exchange of groups with methane	2.8
ClC1C=CCC=C1 + O ⇌ OC1CC=CC(Cl)C1	addition of water to the C=C bond	-9.3
ClC1C=CCC=C1 + ClCl ⇌ ClC1C=CC(Cl)C=C1 + Cl	chlorination of a saturated carbon	-28.8
CP(C)COP(=O)(O)O + ClCl ⇌ CP(CCl)COP(=O)(O)O + Cl	chlorination of a saturated carbon	-25.4
CP(C)COP(=O)(O)O + ClCl ⇌ CP(C)C(Cl)OP(=O)(O)O + Cl	chlorination of a saturated carbon	-29.6
SC=Cc1cccs1 + Cl ⇌ SCC(Cl)c1cccs1	addition of hydrogen chloride to the C=C bond	-11.3
SC=Cc1cccs1 + Br ⇌ SC(Br)Cc1cccs1	addition of hydrogen bromide to the C=C bond	-11.4
FC(F)Cc1ccsc1 + ClCl ⇌ FC(F)Cc1ccsc1Cl + Cl	chlorination of the aromatic ring	-25.9
FC(F)Cc1ccsc1 + O[N+](=O)[O-] ⇌ O=[N+]([O-])c1sccc1CC(F)F + O	nitration of the aromatic ring with nitric acid	-26.3
C=CCC1C=CC=C1 + O ⇌ CC(O)CC1C=CC=C1	addition of water to the C=C bond	-13.1
C=CCC1C=CC=C1 + BrBr ⇌ BrCC(Br)CC1C=CC=C1	addition of bromine to the C=C bond	-29.9